Computed bond dissociation enthalpies (gas phase, 298.15 K, machine-learned potential, ±1.7 kJ/mol):

**C=C(O)CF**

bond: radicals formed; bond dissociation enthalpy (kJ/mol)
O-H: C=C([O])CF + hydrogen atom ([H]); 353
C-H: C=C(O)[CH]F + hydrogen atom ([H]); 365
C-F: [CH2]C(=C)O + fluorine atom ([F]); 412
C-C: C=[C]O + [CH2]F; 426
C-O: C=[C]CF + hydroxyl radical ([OH]); 460
C-H: [CH]=C(O)CF + hydrogen atom ([H]); 476

**C=C(O)CO**

C-O: [CH2]C(=C)O + hydroxyl radical ([OH]); 343
C-H: C=C(O)[CH]O + hydrogen atom ([H]); 344
O-H: C=C([O])CO + hydrogen atom ([H]); 347
C-C: C=[C]O + [CH2]O; 413
O-H: C=C(O)C[O] + hydrogen atom ([H]); 439
C-O: C=[C]CO + hydroxyl radical ([OH]); 464
C-H: [CH]=C(O)CO + hydrogen atom ([H]); 476

**C=C(O)COC(C)=O**

C-O: [CH2]C(=C)O + CC([O])=O; 323
O-H: C=C([O])COC(C)=O + hydrogen atom ([H]); 366
C-H: C=C(O)[CH]OC(C)=O + hydrogen atom ([H]); 368
C-C: C=C(O)CO[C]=O + methyl radical ([CH3]); 404
C-H: [CH2]C(=O)OCC(=C)O + hydrogen atom ([H]); 413
C-O: C=C(O)C[O] + acetyl radical (C[C]=O); 420
C-C: C=[C]O + [CH2]OC(C)=O; 427
C-O: C=[C]COC(C)=O + hydroxyl radical ([OH]); 471
C-H: [CH]=C(O)COC(C)=O + hydrogen atom ([H]); 482

**C=C(O)CS**

C-S: [CH2]C(=C)O + sulfanyl radical ([SH]); 263
C-H: C=C(O)[CH]S + hydrogen atom ([H]); 355
O-H: C=C([O])CS + hydrogen atom ([H]); 358
S-H: C=C(O)C[S] + hydrogen atom ([H]); 367
C-C: C=[C]O + [CH2]S; 402
C-O: C=[C]CS + hydroxyl radical ([OH]); 458
C-H: [CH]=C(O)CS + hydrogen atom ([H]); 478